**Bond lengths and angles, calculated (isolated molecules, atoms numbered as in the SMILES, hydrogens last)**

**CC(=O)[C@H]1CCC(=O)[C@H](Cl)C1**

bond	length (Å)
C1-C2	1.506
C2=O3	1.211
C2-C4	1.519
C4-C5	1.536
C5-C6	1.532
C6-C7	1.507
C7=O8	1.208
C7-C9	1.522
C9-Cl10	1.799
C9-C11	1.520
C11-C4	1.523

angle	value (degrees)
C1-C2-O3	122.0
C1-C2-C4	116.6
O3-C2-C4	121.4
C2-C4-C5	109.0
C2-C4-C11	110.9
C5-C4-C11	110.2
C4-C5-C6	111.4
C5-C6-C7	110.3
C6-C7-O8	123.7
C6-C7-C9	115.4
O8-C7-C9	120.8
C7-C9-Cl10	107.6
C7-C9-C11	111.3
Cl10-C9-C11	110.6

**CC(=O)[C@H]1CCC(=O)[C@@H](Cl)C1**

bond	length (Å)
C1-C2	1.508
C2=O3	1.211
C2-C4	1.527
C4-C5	1.526
C5-C6	1.534
C6-C7	1.502
C7=O8	1.209
C7-C9	1.524
C9-Cl10	1.796
C9-C11	1.523
C11-C4	1.535

angle	value (degrees)
C1-C2-O3	121.4
C1-C2-C4	117.2
O3-C2-C4	121.2
C2-C4-C5	112.2
C2-C4-C11	114.5
C5-C4-C11	111.2
C4-C5-C6	112.2
C5-C6-C7	109.6
C6-C7-O8	124.5
C6-C7-C9	115.2
O8-C7-C9	120.2
C7-C9-Cl10	107.7
C7-C9-C11	111.4
Cl10-C9-C11	111.3

**CC(=O)[C@H]1CCC(=O)[C@H](N(C)C)C1**

bond	length (Å)
C1-C2	1.508
C2=O3	1.211
C2-C4	1.517
C4-C5	1.524
C5-C6	1.534
C6-C7	1.507
C7=O8	1.211
C7-C9	1.525
C9-N10	1.461
N10-C11	1.454
N10-C12	1.457
C9-C13	1.532
C13-C4	1.536

angle	value (degrees)
C1-C2-O3	121.7
C1-C2-C4	116.5
O3-C2-C4	121.8
C2-C4-C5	111.9
C2-C4-C13	108.6
C5-C4-C13	109.9
C4-C5-C6	111.6
C5-C6-C7	109.9
C6-C7-O8	123.6
C6-C7-C9	114.6
O8-C7-C9	121.8
C7-C9-N10	109.5
C7-C9-C13	106.3
N10-C9-C13	112.4

**CC(=O)[C@H]1CCC(=O)[C@H](N)C1**

bond	length (Å)
C1-C2	1.508
C2=O3	1.213
C2-C4	1.521
C4-C5	1.528
C5-C6	1.535
C6-C7	1.505
C7=O8	1.212
C7-C9	1.526
C9-N10	1.449
C9-C11	1.532
C11-C4	1.537

angle	value (degrees)
C1-C2-O3	121.2
C1-C2-C4	116.6
O3-C2-C4	122.2
C2-C4-C5	113.0
C2-C4-C11	110.1
C5-C4-C11	110.9
C4-C5-C6	113.5
C5-C6-C7	110.8
C6-C7-O8	123.5
C6-C7-C9	114.9
O8-C7-C9	121.6
C7-C9-N10	114.9
C7-C9-C11	107.8
N10-C9-C11	109.9

**CC(=O)[C@H]1CCC(=O)[C@H](S(C)(=O)=O)C1**

bond	length (Å)
C1-C2	1.505
C2=O3	1.211
C2-C4	1.519
C4-C5	1.534
C5-C6	1.528
C6-C7	1.506
C7=O8	1.212
C7-C9	1.526
C9-S10	1.803
S10-C11	1.763
S10=O12	1.433
S10=O13	1.438
C9-C14	1.530
C14-C4	1.523

angle	value (degrees)
C1-C2-O3	122.3
C1-C2-C4	116.5
O3-C2-C4	121.3
C2-C4-C5	108.5
C2-C4-C14	110.7
C5-C4-C14	109.6
C4-C5-C6	111.0
C5-C6-C7	113.0
C6-C7-O8	122.9
C6-C7-C9	117.3
O8-C7-C9	119.8
C7-C9-S10	109.0
C7-C9-C14	114.2
S10-C9-C14	110.1

**CC(=O)[C@H]1CCC(=O)[C@H](S)C1**

bond	length (Å)
C1-C2	1.506
C2=O3	1.211
C2-C4	1.519
C4-C5	1.523
C5-C6	1.530
C6-C7	1.510
C7=O8	1.211
C7-C9	1.520
C9-S10	1.827
C9-C11	1.528
C11-C4	1.535

angle	value (degrees)
C1-C2-O3	122.0
C1-C2-C4	116.6
O3-C2-C4	121.4
C2-C4-C5	111.9
C2-C4-C11	108.3
C5-C4-C11	109.6
C4-C5-C6	111.2
C5-C6-C7	112.0
C6-C7-O8	123.1
C6-C7-C9	116.5
O8-C7-C9	120.4
C7-C9-S10	108.9
C7-C9-C11	112.0
S10-C9-C11	108.7